Geometry (calculated, isolated molecules, Å, at the energy minimum)

27
C9H13NO3S
O -2.6480 1.2198 -2.6443
N 1.1179 0.4939 -1.5005
C -0.1216 -0.4358 3.2432
C 2.0287 0.0159 -0.4481
H -2.1272 -1.0613 -1.4453
H -0.6751 -0.5481 4.1645
C 0.0864 0.8326 2.7055
H -1.1416 -0.4263 -0.1072
C 1.3054 -0.1439 0.8617
H -0.3044 1.7052 3.2097
H -2.8113 1.2625 -0.6407
C 0.7963 0.9760 1.5211
S 0.0185 -0.5629 -2.1186
C -2.0322 1.1014 -1.3836
O 0.4458 -1.9071 -1.8895
H 1.4659 -2.2782 0.8795
H -1.2627 1.8644 -1.2341
H 1.5679 0.9694 -2.2703
H 0.9484 1.9595 1.0947
C -1.4312 -0.2770 -1.1471
H 2.4977 -0.9257 -0.7337
H 0.2223 -2.5404 3.0040
C 0.3838 -1.5543 2.5925
C 1.0940 -1.4077 1.4031
O -0.2388 -0.0940 -3.4523
H 2.8031 0.7763 -0.3573
H -1.9884 0.9859 -3.3068

Structure: O=S(=O)(CCO)NCc1ccccc1

12
C3H6BrNO
H 1.1108 -1.7494 -0.0094
Br -2.3176 -0.7624 -0.9561
H -0.9045 1.1478 -1.7932
H 0.8824 0.4207 1.8136
O 0.4577 -0.2791 -1.3060
H -1.2468 1.3918 0.6943
C 1.1019 -0.6649 -0.0749
N -0.4057 1.0399 0.2629
H -0.4396 -0.7203 1.4534
C -0.6283 0.4696 -0.9988
H 2.1196 -0.2844 -0.1121
C 0.2702 -0.0092 1.0263

Structure: Br[C@H]1NCCO1

16
C3H7O5P
O 0.5249 -0.9341 0.4533
H 2.6463 0.4322 2.5514
C -2.2174 1.2006 -0.9200
C -0.1515 0.0894 -0.1895
H -1.5118 1.9357 -1.3173
H -2.4799 0.1545 -2.5334
H -2.8993 1.7215 -0.2507
O 2.8481 0.0435 -0.0574
H -2.0441 -0.6323 0.3296
C -1.4776 0.1310 -0.1870
O 2.4977 -2.1922 1.1705
H 0.4830 0.8073 -0.6929
O 1.8883 -0.1115 2.3209
H 2.9001 -2.5992 0.3988
O -3.0400 0.6723 -1.9519
P 2.0331 -0.7187 0.8757

Structure: O=P(O)(O)O/C=C/CO

16
C3H7O5P
O 0.5062 0.8592 1.6867
H -1.7915 0.7817 -2.0098
H -1.0212 -1.7578 -0.5792
H 0.5954 1.3745 -1.8800
C -1.1316 0.2204 -1.3664
H -0.3174 0.3803 1.4528
O 1.0252 -0.1515 -0.5263
O -1.7347 -0.4269 0.8443
P 1.6972 0.6094 0.7159
H -2.0813 -1.1376 1.3890
H -2.6740 -1.1647 -0.8503
C -1.6743 -0.8866 -0.5209
H 3.4492 -0.4540 1.2325
O 2.5060 -0.5808 1.3631
O 2.4942 1.7728 0.3709
C 0.1525 0.5615 -1.3223

Structure: O=P(O)(O)O/C=C\CO

28
C10H16O2
C 2.6778 -0.1279 -2.2968
C 0.8926 -0.0486 0.6033
H 0.1662 0.2644 -1.3923
H -0.3567 -0.5797 2.3186
H -2.0822 -0.2170 -0.0924
H -1.0166 -1.8971 -1.4733
C -1.0272 1.2808 1.5934
C -1.4175 -0.8998 0.4404
O -0.7542 2.2810 0.9781
H 2.3048 -1.9025 -1.0423
C -0.4514 -0.0872 1.3527
H 3.7432 -0.2989 -2.2959
C 0.5958 -0.5592 -0.8102
H 2.2889 -1.9362 -3.5348
H -1.8617 3.2590 3.0890
C 1.8002 -1.0804 -1.5370
H -2.0403 -1.5818 1.0146
H 2.3822 0.9112 -2.3075
O -1.9504 1.2504 2.5718
H -0.0545 -2.4874 -0.1165
H 1.3303 0.9472 0.6027
C 1.8077 -1.1077 -3.0383
H -3.2790 2.3225 3.6402
H 0.9351 -0.7191 -3.5433
H -3.1344 2.8340 1.9351
H 1.5968 -0.7299 1.0850
C -0.5003 -1.5938 -0.5633
C -2.5951 2.5038 2.8192

Structure: COC(=O)[C@H]1CC[C@H](C2CC2)C1

22
C7H12N2O
N -2.3615 0.1502 -1.2866
H -0.1085 0.8496 0.7716
C -0.3584 -1.2034 -1.5917
H 2.5728 -0.6417 1.3046
H 0.1072 -2.0171 -2.1521
H 2.8348 1.8142 0.8769
H 1.9454 1.0315 3.0811
O -1.2123 -1.8387 0.5621
H -1.7976 -0.7273 -3.0881
H 0.4645 2.0704 2.8634
H -2.6091 -0.1667 -0.3578
C 1.7873 1.9733 1.0859
C 1.2587 1.5087 2.3982
H -2.3589 -1.9032 -1.9006
C -1.7925 -0.9765 -2.0276
C 0.9018 0.7461 1.1415
H 1.3577 2.8556 0.6391
H 0.2397 -0.3077 -1.7723
H -3.2154 0.4620 -1.7279
N 1.0525 -1.5789 0.3682
C -0.2584 -1.5446 -0.1238
C 1.5502 -0.5560 0.9358

Structure: NCCC(=O)/N=C\C1CC1